Calculated reaction enthalpies from bond strengths (gas phase, 298.15 K, bond dissociation enthalpies in kcal/mol, machine-learned potential, ±0.5 kcal/mol):

CP(C)COC(=O)O + N -> CP(C)CN + O=C(O)O
Broken: C-O in CP(C)COC(=O)O 83.0, N-H in N 107.2
Formed: C-N in CP(C)CN 79.1, O-H in O=C(O)O 110.4
ΔH = 190.2 - 189.5 = 0.7 kcal/mol

[N-]=[N+]=CCC(O)CF + ClCl -> FCCl + [N-]=[N+]=CCC(O)Cl
Broken: C-C in [N-]=[N+]=CCC(O)CF 88.6, Cl-Cl in ClCl 57.8
Formed: C-Cl in FCCl 84.9, C-Cl in [N-]=[N+]=CCC(O)Cl 83.5
ΔH = 146.4 - 168.4 = -22.0 kcal/mol

NCCCO[N+](=O)[O-] + F -> NF + CCCO[N+](=O)[O-]
Broken: N-C in NCCCO[N+](=O)[O-] 86.5, F-H in F 136.3
Formed: N-F in NF 69.7, C-H in CCCO[N+](=O)[O-] 102.0
ΔH = 222.8 - 171.7 = 51.1 kcal/mol